Enthalpies of homolysis (calculated, gas phase, 298.15 K, ±0.02 eV)

CC(=O)c1cscc1C#N

bond  radicals formed                            enthalpy of homolysis (eV)
C-C   methyl radical, [CH3] + N#Cc1cscc1[C]=O    3.759
C-H   [CH2]C(=O)c1cscc1C#N + hydrogen atom, [H]  4.169
C-C   acetyl radical, C[C]=O + N#Cc1[c]csc1      4.378
C-H   CC(=O)c1cs[c]c1C#N + hydrogen atom, [H]    5.169
C-H   CC(=O)c1[c]scc1C#N + hydrogen atom, [H]    5.170
C-C   CC(=O)c1[c]csc1 + [C]#N                    5.822

C=CC1C(Cl)CNCC1S(N)(=O)=O

bond  radicals formed                                    enthalpy of homolysis (eV)
C-S   C=CC1[CH]CNCC1Cl + N[S](=O)=O                      3.270
N-S   C=CC1C(Cl)CNCC1[S](=O)=O + amino radical, [NH2]    3.309
C-H   C=C[C]1C(Cl)CNCC1S(N)(=O)=O + hydrogen atom, [H]   3.775
C-Cl  C=CC1[CH]CNCC1S(N)(=O)=O + chlorine atom, [Cl]     3.801
C-H   C=CC1C(Cl)[CH]NCC1S(N)(=O)=O + hydrogen atom, [H]  3.954
C-H   C=CC1C(Cl)CN[CH]C1S(N)(=O)=O + hydrogen atom, [H]  4.066
N-H   C=CC1C(Cl)C[N]CC1S(N)(=O)=O + hydrogen atom, [H]   4.254
C-H   C=CC1[C](S(N)(=O)=O)CNCC1Cl + hydrogen atom, [H]   4.287
C-H   C=CC1[C](Cl)CNCC1S(N)(=O)=O + hydrogen atom, [H]   4.288
C-C   vinyl radical, [CH]=C + NS(=O)(=O)C1[CH]C(Cl)CNC1  4.292
N-H   C=CC1C(Cl)CNCC1S([NH])(=O)=O + hydrogen atom, [H]  4.679
C-H   C=[C]C1C(Cl)CNCC1S(N)(=O)=O + hydrogen atom, [H]   4.734
C-H   [CH]=CC1C(Cl)CNCC1S(N)(=O)=O + hydrogen atom, [H]  4.902

C#CCCOS(=O)(=O)OC

bond  radicals formed                             enthalpy of homolysis (eV)
C-C   C#C[CH2] + [CH2]OS(=O)(=O)OC                3.499
O-S   C#CCC[O] + CO[S](=O)=O                      3.679
O-S   C#CCCO[S](=O)=O + methoxy radical, C[O]     3.701
C-O   C#CCCOS([O])(=O)=O + methyl radical, [CH3]  3.845
C-O   C#CC[CH2] + COS([O])(=O)=O                  3.921
C-H   C#C[CH]COS(=O)(=O)OC + hydrogen atom, [H]   3.942
C-H   C#CC[CH]OS(=O)(=O)OC + hydrogen atom, [H]   4.367
C-H   C#CCCOS(=O)(=O)O[CH2] + hydrogen atom, [H]  4.418
C-C   [C]#C + [CH2]COS(=O)(=O)OC                  5.473
C-H   [C]#CCCOS(=O)(=O)OC + hydrogen atom, [H]    5.794

CC(=O)OCC=Cc1cccc(OC(C)=O)c1

bond  radicals formed                                        enthalpy of homolysis (eV)
C-O   CC([O])=O + [CH2]C=Cc1cccc(OC(C)=O)c1                  3.010
C-O   CC(=O)OCC=Cc1cccc([O])c1 + acetyl radical, C[C]=O      3.305
C-H   CC(=O)O[CH]C=Cc1cccc(OC(C)=O)c1 + hydrogen atom, [H]   3.435
C-C   CC(=O)OCC=Cc1cccc(O[C]=O)c1 + methyl radical, [CH3]    4.053
C-C   methyl radical, [CH3] + CC(=O)Oc1cccc(C=CCO[C]=O)c1    4.084
C-H   [CH2]C(=O)Oc1cccc(C=CCOC(C)=O)c1 + hydrogen atom, [H]  4.273
C-H   [CH2]C(=O)OCC=Cc1cccc(OC(C)=O)c1 + hydrogen atom, [H]  4.280
C-O   CC(=O)OCC=Cc1c[c]ccc1 + CC([O])=O                      4.336
C-O   acetyl radical, C[C]=O + CC(=O)Oc1cccc(C=CC[O])c1      4.351
C-C   [CH2]OC(C)=O + [CH]=Cc1cccc(OC(C)=O)c1                 4.352
C-H   CC(=O)OCC=[C]c1cccc(OC(C)=O)c1 + hydrogen atom, [H]    4.536
C-H   CC(=O)OC[C]=Cc1cccc(OC(C)=O)c1 + hydrogen atom, [H]    4.779
C-H   CC(=O)OCC=Cc1c[c]cc(OC(C)=O)c1 + hydrogen atom, [H]    4.902
C-H   CC(=O)OCC=Cc1[c]ccc(OC(C)=O)c1 + hydrogen atom, [H]    4.907
C-H   CC(=O)OCC=Cc1[c]c(OC(C)=O)ccc1 + hydrogen atom, [H]    4.938
C-H   CC(=O)OCC=Cc1cc[c]c(OC(C)=O)c1 + hydrogen atom, [H]    4.947
C-C   [CH]=CCOC(C)=O + CC(=O)Oc1c[c]ccc1                     5.091

C=C(COC=CC)Cc1ccccc1

bond  radicals formed                                 enthalpy of homolysis (eV)
C-O   [CH2]C(=C)Cc1ccccc1 + CC=C[O]                   2.130
C-H   C=C([CH]OC=CC)Cc1ccccc1 + hydrogen atom, [H]    3.648
C-H   C=C([CH]c1ccccc1)COC=CC + hydrogen atom, [H]    3.650
C-H   [CH2]C=COCC(=C)Cc1ccccc1 + hydrogen atom, [H]   3.709
C-C   C=[C]COC=CC + benzyl radical, [CH2]c1ccccc1     3.868
C-C   [CH2]C(=C)COC=CC + phenyl radical, [c]1ccccc1   3.948
C-C   C=[C]Cc1ccccc1 + [CH2]OC=CC                     4.218
C-O   C=C(C[O])Cc1ccccc1 + [CH]=CC                    4.338
C-C   [CH]=COCC(=C)Cc1ccccc1 + methyl radical, [CH3]  4.416
C-H   C=C(CO[C]=CC)Cc1ccccc1 + hydrogen atom, [H]     4.734
C-H   C=C(COC=[C]C)Cc1ccccc1 + hydrogen atom, [H]     4.748
C-H   [CH]=C(COC=CC)Cc1ccccc1 + hydrogen atom, [H]    4.861
C-H   C=C(COC=CC)Cc1c[c]ccc1 + hydrogen atom, [H]     4.877
C-H   C=C(COC=CC)Cc1cc[c]cc1 + hydrogen atom, [H]     4.891
C-H   C=C(COC=CC)Cc1[c]cccc1 + hydrogen atom, [H]     4.894

NCOC(=O)c1cccc(Cc2ccccc2)c1

bond  radicals formed                                        enthalpy of homolysis (eV)
C-H   NCOC(=O)c1cccc([CH]c2ccccc2)c1 + hydrogen atom, [H]    3.610
C-O   [CH2]N + [O]C(=O)c1cccc(Cc2ccccc2)c1                   3.771
C-C   [CH2]c1cccc(C(=O)OCN)c1 + phenyl radical, [c]1ccccc1   3.873
C-C   NCOC(=O)c1c[c]ccc1 + benzyl radical, [CH2]c1ccccc1     3.879
C-N   amino radical, [NH2] + [CH2]OC(=O)c1cccc(Cc2ccccc2)c1  3.911
C-H   N[CH]OC(=O)c1cccc(Cc2ccccc2)c1 + hydrogen atom, [H]    4.195
C-O   NC[O] + O=[C]c1cccc(Cc2ccccc2)c1                       4.313
N-H   [NH]COC(=O)c1cccc(Cc2ccccc2)c1 + hydrogen atom, [H]    4.492
C-C   NCO[C]=O + [c]1cccc(Cc2ccccc2)c1                       4.608
C-H   NCOC(=O)c1cccc(Cc2c[c]ccc2)c1 + hydrogen atom, [H]     4.819
C-H   NCOC(=O)c1cccc(Cc2[c]cccc2)c1 + hydrogen atom, [H]     4.881
C-H   NCOC(=O)c1cc[c]c(Cc2ccccc2)c1 + hydrogen atom, [H]     4.884
C-H   NCOC(=O)c1c[c]cc(Cc2ccccc2)c1 + hydrogen atom, [H]     4.892
C-H   NCOC(=O)c1cccc(Cc2cc[c]cc2)c1 + hydrogen atom, [H]     4.896
C-H   NCOC(=O)c1[c]c(Cc2ccccc2)ccc1 + hydrogen atom, [H]     4.921
C-H   NCOC(=O)c1[c]ccc(Cc2ccccc2)c1 + hydrogen atom, [H]     4.941